Calculated conformers (isolated molecules, atoms numbered as in the SMILES, hydrogens last, ±0.1 kcal/mol)

c1ccc2c(c1)OCN2/C(=N/c1nnn[nH]1)OCC1CCCCC1

conformer: shape, relative energy (kcal/mol)
- 1: C8-N9-C10-N11 -5°; C10-N11-C12-N13 -32°; N9-C10-O17-C18 155°; C10-O17-C18-C19 -146°; O17-C18-C19-C20 63°; C18 on C19 equatorial, 0.00
- 2: C8-N9-C10-N11 4°; C10-N11-C12-N13 40°; N9-C10-O17-C18 76°; C10-O17-C18-C19 179°; O17-C18-C19-C20 -63°; C18 on C19 equatorial, 0.42
- 3: C8-N9-C10-N11 -174°; C10-N11-C12-N13 32°; N9-C10-O17-C18 -154°; C10-O17-C18-C19 148°; O17-C18-C19-C20 -178°; C18 on C19 equatorial, 0.51
- 4: C8-N9-C10-N11 4°; C10-N11-C12-N13 29°; N9-C10-O17-C18 -153°; C10-O17-C18-C19 133°; O17-C18-C19-C20 170°; C18 on C19 axial, 0.88
- 5: C8-N9-C10-N11 -3°; C10-N11-C12-N13 -29°; N9-C10-O17-C18 150°; C10-O17-C18-C19 -51°; O17-C18-C19-C20 -52°; C18 on C19 axial, 1.11

c1ccc2c(c1)S[C@@H]1CCC[C@H]21

- 1: differs in other angles, 0.00
- 2: differs in other angles, 0.52

c1ccc2c(c1)ccc1c(Oc3cn[nH]n3)cccc12

- 1: C9-C10-O11-C12 -83°; C10-O11-C12-C13 -6°, 0.00
- 2: C9-C10-O11-C12 118°; C10-O11-C12-C13 172°, 0.36

c1ccc2c(c1)ccc1c(SCc3ccnnn3)nccc12

- 1: C9-C10-S11-C12 178°; C10-S11-C12-C13 -89°; S11-C12-C13-C14 89°, 0.00
- 2: C9-C10-S11-C12 176°; C10-S11-C12-C13 -83°; S11-C12-C13-C14 100°, 0.02
- 3: C9-C10-S11-C12 177°; C10-S11-C12-C13 94°; S11-C12-C13-C14 -65°, 0.08
- 4: C9-C10-S11-C12 178°; C10-S11-C12-C13 70°; S11-C12-C13-C14 14°, 0.17
- 5: C9-C10-S11-C12 -178°; C10-S11-C12-C13 67°; S11-C12-C13-C14 19°, 0.20

c1ccc2c(c1)ccc1cccc(Oc3cncnc3)c12

- 1: C12-C13-O14-C15 96°; C13-O14-C15-C16 -179°, 0.00
- 2: C12-C13-O14-C15 -90°; C13-O14-C15-C16 -5°, 0.04
- 3: C12-C13-O14-C15 17°; C13-O14-C15-C16 -111°, 1.20

c1ccc2c(c1)nnn2CN[C@@H]1CO[C@@H]2CCCCC[C@H]2C1

- 1: N8-N9-C10-N11 -96°; N9-C10-N11-C12 60°; C10-N11-C12-C13 -91°; N11 on C12 axial; C16 on C15 equatorial; C20 on C21 equatorial, 0.00
- 2: N8-N9-C10-N11 96°; N9-C10-N11-C12 -55°; C10-N11-C12-C13 -61°; N11 on C12 axial; C16 on C15 equatorial; C20 on C21 equatorial, 1.72
- 3: N8-N9-C10-N11 -124°; N9-C10-N11-C12 88°; C10-N11-C12-C13 -49°; N11 on C12 axial; C16 on C15 equatorial; C20 on C21 equatorial, 2.24
- 4: N8-N9-C10-N11 65°; N9-C10-N11-C12 56°; C10-N11-C12-C13 -167°, 4.26
- 5: N8-N9-C10-N11 100°; N9-C10-N11-C12 -56°; C10-N11-C12-C13 -64°, 5.06